**Conformers, computed (isolated molecules, atoms numbered as in the SMILES, hydrogens last, ±0.004 eV)**

CC(C)CC(=O)/C=C(\O)CO:

| conformer | shape | relative energy (eV) |
| --- | --- | --- |
| 1 | C1-C2-C4-C5 -171°; C2-C4-C5-O6 20°; C4-C5-C7-C8 -179°; C7-C8-O9-H22 -1°; C7-C8-C10-O11 -7°; hydrogen bond O9-H···O6 1.65 Å | 0.000 |
| 2 | C1-C2-C4-C5 -68°; C2-C4-C5-O6 -21°; C4-C5-C7-C8 178°; C7-C8-O9-H22 0°; C7-C8-C10-O11 129°; hydrogen bond O9-H···O6 1.64 Å | 0.001 |
| 3 | C1-C2-C4-C5 -177°; C2-C4-C5-O6 -109°; C4-C5-C7-C8 -178°; C7-C8-O9-H22 0°; C7-C8-C10-O11 6°; hydrogen bond O9-H···O6 1.64 Å | 0.003 |
| 4 | C1-C2-C4-C5 -178°; C2-C4-C5-O6 -107°; C4-C5-C7-C8 -179°; C7-C8-O9-H22 0°; C7-C8-C10-O11 -133°; hydrogen bond O9-H···O6 1.63 Å | 0.004 |
| 5 | C1-C2-C4-C5 62°; C2-C4-C5-O6 85°; C4-C5-C7-C8 178°; C7-C8-O9-H22 1°; C7-C8-C10-O11 -130°; hydrogen bond O9-H···O6 1.63 Å | 0.048 |

CC(C)CC(=O)/C=C(/O)Oc1ccccc1:

| conformer | shape | relative energy (eV) |
| --- | --- | --- |
| 1 | C1-C2-C4-C5 68°; C2-C4-C5-O6 -102°; C4-C5-C7-C8 6°; C7-C8-O9-H27 -168°; C7-C8-O10-C11 -126° | 0.000 |
| 2 | C1-C2-C4-C5 165°; C2-C4-C5-O6 -5°; C4-C5-C7-C8 0°; C7-C8-O9-H27 169°; C7-C8-O10-C11 106° | 0.000 |
| 3 | C1-C2-C4-C5 171°; C2-C4-C5-O6 99°; C4-C5-C7-C8 -2°; C7-C8-O9-H27 -167°; C7-C8-O10-C11 -113° | 0.001 |
| 4 | C1-C2-C4-C5 68°; C2-C4-C5-O6 12°; C4-C5-C7-C8 -7°; C7-C8-O9-H27 -8°; C7-C8-O10-C11 129° | 0.002 |

CC(C)CC(=O)/C=C(\O)[S@](C)=O:

| conformer | shape | relative energy (eV) |
| --- | --- | --- |
| 1 | C1-C2-C4-C5 61°; C2-C4-C5-O6 -112°; C4-C5-C7-C8 -179°; C7-C8-O9-H23 0°; C7-C8-S10-C11 117°; hydrogen bond O9-H···O6 1.64 Å | 0.000 |
| 2 | C1-C2-C4-C5 168°; C2-C4-C5-O6 -16°; C4-C5-C7-C8 178°; C7-C8-O9-H23 0°; C7-C8-S10-C11 118°; hydrogen bond O9-H···O6 1.65 Å | 0.003 |
| 3 | C1-C2-C4-C5 67°; C2-C4-C5-O6 22°; C4-C5-C7-C8 -179°; C7-C8-O9-H23 0°; C7-C8-S10-C11 117°; hydrogen bond O9-H···O6 1.65 Å | 0.003 |

CC(C)CC(=O)/C=C(/O)[SiH3]:

| conformer | shape | relative energy (eV) |
| --- | --- | --- |
| 1 | C1-C2-C4-C5 169°; C2-C4-C5-O6 -16°; C4-C5-C7-C8 179°; C7-C8-O9-H21 -180° | 0.000 |
| 2 | C1-C2-C4-C5 59°; C2-C4-C5-O6 -109°; C4-C5-C7-C8 -177°; C7-C8-O9-H21 -180° | 0.004 |
| 3 | C1-C2-C4-C5 174°; C2-C4-C5-O6 -67°; C4-C5-C7-C8 -178°; C7-C8-O9-H21 180° | 0.012 |
| 4 | C1-C2-C4-C5 -63°; C2-C4-C5-O6 -87°; C4-C5-C7-C8 -179°; C7-C8-O9-H21 180° | 0.049 |

CC(C)CC(=O)/C=C(\O)[SiH3]:

| conformer | shape | relative energy (eV) |
| --- | --- | --- |
| 1 | C1-C2-C4-C5 68°; C2-C4-C5-O6 21°; C4-C5-C7-C8 -178°; C7-C8-O9-H21 0°; hydrogen bond O9-H···O6 1.68 Å | 0.000 |
| 2 | C1-C2-C4-C5 -177°; C2-C4-C5-O6 -107°; C4-C5-C7-C8 -177°; C7-C8-O9-H21 -1°; hydrogen bond O9-H···O6 1.68 Å | 0.004 |
| 3 | C1-C2-C4-C5 -63°; C2-C4-C5-O6 -65°; C4-C5-C7-C8 -177°; C7-C8-O9-H21 0°; hydrogen bond O9-H···O6 1.66 Å | 0.010 |
| 4 | C1-C2-C4-C5 65°; C2-C4-C5-O6 -85°; C4-C5-C7-C8 -178°; C7-C8-O9-H21 0°; hydrogen bond O9-H···O6 1.67 Å | 0.048 |
| 5 | C1-C2-C4-C5 63°; C2-C4-C5-O6 1°; C4-C5-C7-C8 -180°; C7-C8-O9-H21 0°; hydrogen bond O9-H···O6 1.69 Å | 0.067 |

CC(C)CC(=O)/C=C(/O)c1ccc(N)cc1:

| conformer | shape | relative energy (eV) |
| --- | --- | --- |
| 1 | C1-C2-C4-C5 -168°; C2-C4-C5-O6 11°; C4-C5-C7-C8 176°; C7-C8-O9-H27 -169°; C7-C8-C10-C11 -134° | 0.000 |
| 2 | C1-C2-C4-C5 -167°; C2-C4-C5-O6 10°; C4-C5-C7-C8 -175°; C7-C8-O9-H27 169°; C7-C8-C10-C11 135° | 0.000 |
| 3 | C1-C2-C4-C5 62°; C2-C4-C5-O6 -108°; C4-C5-C7-C8 -177°; C7-C8-O9-H27 -169°; C7-C8-C10-C11 -135° | 0.015 |
| 4 | C1-C2-C4-C5 173°; C2-C4-C5-O6 113°; C4-C5-C7-C8 -20°; C7-C8-O9-H27 -7°; C7-C8-C10-C11 129° | 0.025 |
| 5 | C1-C2-C4-C5 -67°; C2-C4-C5-O6 -27°; C4-C5-C7-C8 13°; C7-C8-O9-H27 -168°; C7-C8-C10-C11 59° | 0.037 |